# Computed proton affinities (isolated molecules, 298.15 K, machine-learned potential, ±2 kJ/mol)

## N#CCC(=O)C=CCC=O

ion formed            atom  proton affinity (kJ/mol)
N#CCC(=[OH+])C=CCC=O  O     833.4
N#CCC(=O)C=CCC=[OH+]  O     815.9
[NH+]#CCC(=O)C=CCC=O  N     800.5

## COC(CC(F)(F)F)(OC)c1ccc(C#N)cc1

ion formed                           atom  proton affinity (kJ/mol)
COC(CC(F)(F)F)(OC)c1ccc(C#[NH+])cc1  N     821.9
COC(CC(F)(F)F)([OH+]C)c1ccc(C#N)cc1  O     792.2